Computed electron affinities of radicals (gas phase, 298.15 K, from a machine-learned potential, ±0.5 kcal/mol):

radical: anion, electron affinity (kcal/mol)
CSC(C)[CH]C(=O)O: CSC(C)[CH-]C(=O)O, 47.6
CSC(C)CC([O])=O: CSC(C)CC(=O)[O-], 83.0